**Calculated bond dissociation enthalpies (isolated molecules, 298.15 K, from a machine-learned potential, ±2 kJ/mol)**

CN(C)C=CCCO:

bond	radicals formed	bond dissociation enthalpy (kJ/mol)
C-N	[CH3] (methyl radical) + C[N]C=CCCO	276
C-N	C[N]C + [CH]=CCCO	401
C-C	[CH]=CN(C)C + [CH2]CO	431
C-C	[CH2]C=CN(C)C + [CH2]O	300
C-O	[CH2]CC=CN(C)C + [OH] (hydroxyl radical)	402
C-H	[CH2]N(C)C=CCCO + [H] (hydrogen atom)	381
C-H	CN(C)[C]=CCCO + [H] (hydrogen atom)	450
C-H	CN(C)C=[C]CCO + [H] (hydrogen atom)	459
C-H	CN(C)C=C[CH]CO + [H] (hydrogen atom)	359
C-H	CN(C)C=CC[CH]O + [H] (hydrogen atom)	396
O-H	CN(C)C=CCC[O] + [H] (hydrogen atom)	445

CC(C)C(=O)O:

bond	radicals formed	bond dissociation enthalpy (kJ/mol)
C-C	[CH3] (methyl radical) + C[CH]C(=O)O	344
C-C	C[CH]C (isopropyl radical) + O=[C]O	381
C-O	CC(C)[C]=O + [OH] (hydroxyl radical)	456
C-H	[CH2]C(C)C(=O)O + [H] (hydrogen atom)	427
C-H	C[C](C)C(=O)O + [H] (hydrogen atom)	376
O-H	CC(C)C([O])=O + [H] (hydrogen atom)	456

CC(C)CC=CC(=O)CC(C)(C)C:

bond	radicals formed	bond dissociation enthalpy (kJ/mol)
C-C	[CH3] (methyl radical) + C[CH]CC=CC(=O)CC(C)(C)C	373
C-C	C[CH]C (isopropyl radical) + [CH2]C=CC(=O)CC(C)(C)C	296
C-C	[CH2]C(C)C + [CH]=CC(=O)CC(C)(C)C	425
C-C	[CH]=CCC(C)C + CC(C)(C)C[C]=O	400
C-C	CC(C)CC=C[C]=O + [CH2]C(C)(C)C	346
C-C	[CH2]C(=O)C=CCC(C)C + C[C](C)C (tert-butyl radical)	337
C-C	C[C](C)CC(=O)C=CCC(C)C + [CH3] (methyl radical)	362
C-H	[CH2]C(C)CC=CC(=O)CC(C)(C)C + [H] (hydrogen atom)	425
C-H	C[C](C)CC=CC(=O)CC(C)(C)C + [H] (hydrogen atom)	407
C-H	CC(C)[CH]C=CC(=O)CC(C)(C)C + [H] (hydrogen atom)	345
C-H	CC(C)C[C]=CC(=O)CC(C)(C)C + [H] (hydrogen atom)	449
C-H	CC(C)CC=[C]C(=O)CC(C)(C)C + [H] (hydrogen atom)	454
C-H	CC(C)CC=CC(=O)[CH]C(C)(C)C + [H] (hydrogen atom)	383
C-H	[CH2]C(C)(C)CC(=O)C=CCC(C)C + [H] (hydrogen atom)	429

CCc1nccc(C(=O)O)n1:

bond	radicals formed	bond dissociation enthalpy (kJ/mol)
C-C	[CH3] (methyl radical) + [CH2]c1nccc(C(=O)O)n1	337
C-C	[CH2]C (ethyl radical) + O=C(O)c1ccn[c]n1	432
C-C	CCc1n[c]ccn1 + O=[C]O	419
C-O	CCc1nccc([C]=O)n1 + [OH] (hydroxyl radical)	474
C-H	[CH2]Cc1nccc(C(=O)O)n1 + [H] (hydrogen atom)	428
C-H	C[CH]c1nccc(C(=O)O)n1 + [H] (hydrogen atom)	371
C-H	CCc1n[c]cc(C(=O)O)n1 + [H] (hydrogen atom)	449
C-H	CCc1nc[c]c(C(=O)O)n1 + [H] (hydrogen atom)	490
O-H	CCc1nccc(C([O])=O)n1 + [H] (hydrogen atom)	474

CC(=O)CC(=O)Nc1cccc(O)c1:

bond	radicals formed	bond dissociation enthalpy (kJ/mol)
C-C	[CH3] (methyl radical) + O=[C]CC(=O)Nc1cccc(O)c1	363
C-C	C[C]=O (acetyl radical) + [CH2]C(=O)Nc1cccc(O)c1	339
C-C	[CH2]C(C)=O + O=[C]Nc1cccc(O)c1	349
C-N	CC(=O)C[C]=O + [NH]c1cccc(O)c1	363
C-N	CC(=O)CC([NH])=O + Oc1c[c]ccc1	475
C-O	CC(=O)CC(=O)Nc1c[c]ccc1 + [OH] (hydroxyl radical)	469
C-H	[CH2]C(=O)CC(=O)Nc1cccc(O)c1 + [H] (hydrogen atom)	402
C-H	CC(=O)[CH]C(=O)Nc1cccc(O)c1 + [H] (hydrogen atom)	378
N-H	CC(=O)CC(=O)[N]c1cccc(O)c1 + [H] (hydrogen atom)	414
C-H	CC(=O)CC(=O)Nc1[c]ccc(O)c1 + [H] (hydrogen atom)	479
C-H	CC(=O)CC(=O)Nc1c[c]cc(O)c1 + [H] (hydrogen atom)	472
C-H	CC(=O)CC(=O)Nc1cc[c]c(O)c1 + [H] (hydrogen atom)	480
O-H	CC(=O)CC(=O)Nc1cccc([O])c1 + [H] (hydrogen atom)	370
C-H	CC(=O)CC(=O)Nc1[c]c(O)ccc1 + [H] (hydrogen atom)	475

COc1coc(C(=O)O)n1:

bond	radicals formed	bond dissociation enthalpy (kJ/mol)
C-O	[CH3] (methyl radical) + [O]c1coc(C(=O)O)n1	261
C-O	C[O] (methoxy radical) + O=C(O)c1n[c]co1	452
C-C	COc1co[c]n1 + O=[C]O	454
C-O	COc1coc([C]=O)n1 + [OH] (hydroxyl radical)	457
C-H	[CH2]Oc1coc(C(=O)O)n1 + [H] (hydrogen atom)	414
C-H	COc1[c]oc(C(=O)O)n1 + [H] (hydrogen atom)	514
O-H	COc1coc(C([O])=O)n1 + [H] (hydrogen atom)	465

CC(=O)NCC(O)CCN:

bond	radicals formed	bond dissociation enthalpy (kJ/mol)
C-C	[CH3] (methyl radical) + NCCC(O)CN[C]=O	368
C-N	C[C]=O (acetyl radical) + [NH]CC(O)CCN	408
C-N	CC([NH])=O + [CH2]C(O)CCN	413
C-C	[CH2]NC(C)=O + NCC[CH]O	338
C-O	CC(=O)NC[CH]CCN + [OH] (hydroxyl radical)	413
C-C	CC(=O)NC[CH]O + [CH2]CN	365
C-C	[CH2]C(O)CNC(C)=O + [CH2]N	360
C-N	[CH2]CC(O)CNC(C)=O + [NH2] (amino radical)	370
C-H	[CH2]C(=O)NCC(O)CCN + [H] (hydrogen atom)	412
N-H	CC(=O)[N]CC(O)CCN + [H] (hydrogen atom)	458
C-H	CC(=O)N[CH]C(O)CCN + [H] (hydrogen atom)	389
C-H	CC(=O)NC[C](O)CCN + [H] (hydrogen atom)	396
O-H	CC(=O)NCC([O])CCN + [H] (hydrogen atom)	456
C-H	CC(=O)NCC(O)[CH]CN + [H] (hydrogen atom)	423
C-H	CC(=O)NCC(O)C[CH]N + [H] (hydrogen atom)	390
N-H	CC(=O)NCC(O)CC[NH] + [H] (hydrogen atom)	426

Fc1ccc(-c2ccc(OC(F)(F)F)o2)cc1:

bond	radicals formed	bond dissociation enthalpy (kJ/mol)
C-F	[F] (fluorine atom) + FC(F)(F)Oc1ccc(-c2cc[c]cc2)o1	526
C-C	Fc1cc[c]cc1 + FC(F)(F)Oc1cc[c]o1	536
C-O	Fc1ccc(-c2cc[c]o2)cc1 + [O]C(F)(F)F	481
C-O	[O]c1ccc(-c2ccc(F)cc2)o1 + F[C](F)F	230
C-F	F[C](F)Oc1ccc(-c2ccc(F)cc2)o1 + [F] (fluorine atom)	532
C-H	Fc1[c]cc(-c2ccc(OC(F)(F)F)o2)cc1 + [H] (hydrogen atom)	483
C-H	Fc1c[c]c(-c2ccc(OC(F)(F)F)o2)cc1 + [H] (hydrogen atom)	474
C-H	Fc1ccc(-c2[c]cc(OC(F)(F)F)o2)cc1 + [H] (hydrogen atom)	502
C-H	Fc1ccc(-c2c[c]c(OC(F)(F)F)o2)cc1 + [H] (hydrogen atom)	510